Reaction enthalpies from bond strengths (computed, gas phase, 298.15 K, bond dissociation enthalpies in kcal/mol, from a machine-learned potential, ±0.5 kcal/mol)

CC(C)CC(=O)CN + [H][H] -> CC(=O)CC(C)C + N; broken C-N in CC(C)CC(=O)CN 80.8, H-H in [H][H] 104.1; formed C-H in CC(=O)CC(C)C 96.4, N-H in N 107.2; ΔH 184.9 - 203.6 = -18.7 kcal/mol

CC(C)CC(=O)C[N+](=O)[O-] + N -> CC(C)CC(=O)CN + O=[NH+][O-]; broken C-N in CC(C)CC(=O)C[N+](=O)[O-] 52.1, N-H in N 107.2; formed C-N in CC(C)CC(=O)CN 80.8, N-H in O=[NH+][O-] 70.4; ΔH 159.3 - 151.2 = 8.1 kcal/mol

CCC(=O)CB(O)O + F -> CCF + O=CCB(O)O; broken C-C in CCC(=O)CB(O)O 85.6, F-H in F 136.3; formed C-F in CCF 113.1, C-H in O=CCB(O)O 90.3; ΔH 221.9 - 203.4 = 18.5 kcal/mol

CCC(=O)CC#N + F -> CCC(=O)F + CC#N; broken C-C in CCC(=O)CC#N 75.0, F-H in F 136.3; formed C-F in CCC(=O)F 121.9, C-H in CC#N 96.3; ΔH 211.3 - 218.2 = -6.9 kcal/mol

CCC(=O)CC(C)C + OO -> CC(C)CC(=O)C(C)O + O; broken C-H in CCC(=O)CC(C)C 91.5, O-O in OO 50.1; formed C-O in CC(C)CC(=O)C(C)O 88.8, H-O in O 118.6; ΔH 141.6 - 207.4 = -65.8 kcal/mol

CCC(=O)CC=O + Cl -> O=CCC(=O)CCl + C; broken C-C in CCC(=O)CC=O 84.5, Cl-H in Cl 103.0; formed C-Cl in O=CCC(=O)CCl 76.3, C-H in C 104.7; ΔH 187.5 - 181.0 = 6.5 kcal/mol